One bond to hydrogen stretched or pressed: calculated positions (Å) and forces (eV/Å, ±0.009); atoms in the order of the SMILES, hydrogens last

molecule	bond	relaxed length (Å)	length (Å)	force on H, away from its neighbour (eV/Å)	energy above the relaxed shape (eV)
C=CC/C=C\OCC(N)=O	C7–H19	1.088	0.957	6.442	0.369
C[S@@](=O)CC(=C=O)OC(F)(F)F	C1–H15	1.087	1.413	-4.602	1.008
COCc1cccc(/C=C\NC(C)=O)c1	C13–H27	1.090	0.958	6.375	0.364
CS(=O)(=O)COCc1ccc(C#N)cc1	C9–H23	1.082	1.299	-4.182	0.554

C=CC/C=C\OCC(N)=O:

atom x y z Fx Fy Fz
C1 2.487 0.021 0.603 0.024 0.002 -0.053
C2 2.035 0.947 -0.243 0.002 -0.010 0.030
C3 0.998 1.975 0.107 -0.014 -0.010 0.004
C4 -0.237 1.816 -0.740 0.006 0.013 -0.003
C5 -1.205 0.951 -0.446 0.024 -0.014 0.027
O6 -1.153 0.195 0.691 0.037 0.091 -0.073
C7 -2.020 -0.923 0.696 0.785 1.519 -5.910
C8 -1.473 -2.139 -0.036 -0.002 0.018 -0.133
N9 -0.180 -2.059 -0.410 0.005 -0.012 0.009
O10 -2.191 -3.101 -0.233 0.010 0.000 0.027
H11 2.127 -0.027 1.623 -0.014 0.000 0.024
H12 3.234 -0.701 0.302 -0.015 0.009 0.010
H13 2.413 0.968 -1.260 0.003 0.000 -0.014
H14 1.411 2.973 -0.041 -0.001 0.003 -0.003
H15 0.740 1.876 1.161 0.004 0.000 -0.009
H16 -0.350 2.401 -1.642 0.001 -0.003 0.009
H17 -2.085 0.812 -1.062 0.004 0.007 -0.007
H18 -2.989 -0.679 0.259 0.019 0.016 -0.100
H19 -2.155 -1.169 1.611 -0.885 -1.631 6.169
H20 0.228 -2.850 -0.873 0.005 -0.004 0.000
H21 0.383 -1.254 -0.196 0.001 0.005 -0.003

C[S@@](=O)CC(=C=O)OC(F)(F)F:

atom x y z Fx Fy Fz
C1 -2.033 -0.289 -1.112 3.006 1.923 -1.403
S2 -1.375 -1.795 -0.394 0.157 0.306 -0.252
O3 -0.480 -2.392 -1.415 -0.039 -0.077 0.063
C4 -0.221 -1.017 0.801 0.036 0.005 0.026
C5 0.799 -0.180 0.128 -0.062 0.015 0.039
C6 1.760 -0.682 -0.644 -0.015 -0.008 -0.001
O7 2.644 -1.098 -1.260 0.032 -0.008 -0.016
O8 0.576 1.206 0.010 0.068 -0.007 0.050
C9 1.194 1.946 0.965 -0.013 0.015 -0.004
F10 2.517 1.850 0.900 0.010 -0.001 0.000
F11 0.828 1.583 2.195 0.002 0.001 0.002
F12 0.847 3.202 0.773 0.004 -0.004 0.006
H13 -2.576 0.271 -0.353 0.145 0.178 -0.027
H14 -2.709 -0.602 -1.903 0.167 0.131 -0.161
H15 -0.970 0.470 -1.651 -3.502 -2.466 1.685
H16 0.224 -1.870 1.309 0.008 -0.010 0.005
H17 -0.779 -0.429 1.528 -0.003 0.005 -0.009

COCc1cccc(/C=C\NC(C)=O)c1:

atom x y z Fx Fy Fz
C1 1.586 -0.067 3.388 -0.003 -0.007 -0.004
O2 0.722 0.009 2.276 -0.003 0.016 0.001
C3 -0.193 1.077 2.415 -0.028 -0.001 0.006
C4 -1.057 1.153 1.190 0.028 -0.005 -0.011
C5 -2.414 1.437 1.290 -0.003 0.002 0.023
C6 -3.187 1.546 0.138 -0.025 0.006 -0.018
C7 -2.618 1.337 -1.109 -0.011 0.001 0.005
C8 -1.260 1.018 -1.230 -0.009 -0.001 -0.001
C9 -0.690 0.757 -2.557 0.003 0.001 -0.010
C10 0.246 -0.158 -2.855 -0.021 0.003 0.006
N11 0.824 -1.039 -1.950 0.017 -0.015 -0.034
C12 1.786 -1.946 -2.322 0.048 0.122 0.002
C13 2.233 -2.877 -1.224 2.488 5.446 1.007
O14 2.233 -1.998 -3.450 -0.023 -0.017 0.029
C15 -0.488 0.962 -0.066 0.016 -0.004 0.009
H16 2.264 -0.897 3.216 0.008 -0.004 0.000
H17 1.025 -0.247 4.310 0.002 0.007 0.001
H18 2.164 0.855 3.502 -0.001 -0.003 0.001
H19 -0.817 0.929 3.304 0.015 0.006 -0.007
H20 0.360 2.016 2.550 0.000 -0.012 0.005
H21 -2.867 1.575 2.263 0.003 0.000 -0.003
H22 -4.241 1.779 0.216 0.015 -0.005 0.000
H23 -3.227 1.403 -2.001 0.003 0.000 -0.004
H24 -1.099 1.316 -3.387 0.002 0.002 -0.001
H25 0.604 -0.295 -3.864 0.005 0.001 0.006
H26 0.483 -1.064 -1.005 0.001 0.009 0.005
H27 1.846 -3.740 -1.377 -2.580 -5.739 -1.023
H28 3.314 -2.980 -1.278 0.007 0.105 0.024
H29 1.944 -2.531 -0.233 0.057 0.082 -0.015
H30 0.577 0.790 -0.129 -0.012 0.007 0.004

CS(=O)(=O)COCc1ccc(C#N)cc1:

atom x y z Fx Fy Fz
C1 2.808 2.330 -1.936 -0.013 -0.020 -0.008
S2 2.441 0.722 -1.309 -0.014 0.003 -0.022
O3 3.057 -0.263 -2.149 0.009 -0.006 -0.001
O4 2.700 0.729 0.104 0.004 -0.003 0.029
C5 0.668 0.575 -1.555 0.008 0.031 0.007
O6 -0.069 1.584 -0.938 0.005 -0.005 0.015
C7 -0.260 1.443 0.479 0.023 0.038 -0.012
C8 -0.898 0.133 0.845 -0.095 0.175 -0.125
C9 -2.202 -0.149 0.436 -1.916 2.513 -1.948
C10 -2.793 -1.361 0.753 -0.167 0.140 -0.138
C11 -2.073 -2.306 1.490 0.045 0.018 0.008
C12 -2.684 -3.561 1.826 0.024 0.064 -0.020
N13 -3.179 -4.572 2.097 -0.023 -0.047 0.012
C14 -0.768 -2.037 1.898 -0.004 -0.006 0.004
C15 -0.185 -0.819 1.569 -0.060 -0.036 -0.006
H16 2.608 2.348 -3.003 0.000 0.005 0.001
H17 3.866 2.489 -1.742 0.015 0.004 0.003
H18 2.205 3.059 -1.403 -0.003 0.007 0.002
H19 0.495 0.637 -2.627 -0.002 -0.005 -0.018
H20 0.428 -0.432 -1.202 -0.005 -0.021 0.005
H21 0.690 1.557 0.999 0.002 -0.004 -0.002
H22 -0.913 2.273 0.736 -0.009 -0.015 0.001
H23 -2.864 0.734 -0.249 2.146 -2.831 2.206
H24 -3.804 -1.582 0.443 0.016 -0.010 0.014
H25 -0.220 -2.778 2.461 0.012 -0.005 0.004
H26 0.834 -0.608 1.865 0.002 0.010 -0.010